**Vibrations, calculated (isolated molecules, harmonic)**

**CN(C)[C@@H]1CC[C@@H](OC(F)(F)F)O[C@H]2[C@@H]1CC[C@@H]2Cl, C12H19ClF3NO2**

Vibrational wavenumbers, cm⁻¹: 4, 41, 48, 62, 74, 124, 138, 145, 175, 187, 201, 232, 257, 267, 282, 302, 322, 361, 370, 384, 411, 440, 444, 468, 524, 547, 586, 622, 650, 658, 684, 697, 706, 754, 820, 852, 869, 884, 893, 926, 932, 969, 991, 1012, 1032, 1044, 1059, 1066, 1078, 1084, 1101, 1115, 1126, 1158, 1174, 1182, 1189, 1206, 1223, 1237, 1249, 1266, 1268, 1274, 1283, 1292, 1302, 1308, 1328, 1337, 1340, 1354, 1360, 1381, 1387, 1398, 1421, 1422, 1434, 1443, 1474, 1483, 1492, 1498, 1500, 1509, 1510, 1515, 1529, 2866, 2934, 2942, 3052, 3057, 3058, 3076, 3086, 3094, 3094, 3098, 3099, 3117, 3121, 3125, 3139, 3142, 3146, 3148
Zero-point energy: 197.5 kcal/mol
Entropy at 298.15 K (vibrations below 60 cm^-1 counted as 60): 573.1 J/(mol K)
Rotational constants (GHz): 0.478, 0.233, 0.176

**CN(C)[C@@H]1CC[C@@H](Oc2ccccc2)[C@@H]2NCCC[C@H]21, C17H26N2O**

Vibrational wavenumbers, cm⁻¹: 27, 44, 55, 61, 93, 125, 149, 173, 189, 219, 241, 246, 254, 263, 285, 321, 341, 373, 389, 420, 427, 438, 465, 468, 488, 515, 533, 546, 582, 609, 628, 633, 704, 764, 817, 831, 834, 843, 850, 872, 878, 899, 900, 934, 963, 978, 996, 1000, 1014, 1020, 1030, 1043, 1060, 1070, 1076, 1082, 1103, 1110, 1116, 1121, 1134, 1159, 1169, 1171, 1174, 1185, 1190, 1202, 1209, 1223, 1256, 1262, 1275, 1287, 1299, 1315, 1322, 1330, 1337, 1344, 1351, 1359, 1370, 1372, 1380, 1385, 1399, 1415, 1418, 1423, 1444, 1472, 1483, 1489, 1490, 1492, 1494, 1495, 1504, 1507, 1511, 1514, 1526, 1532, 1635, 1651, 2904, 2932, 2949, 2956, 2993, 3005, 3016, 3028, 3029, 3036, 3040, 3067, 3075, 3082, 3085, 3086, 3093, 3101, 3115, 3123, 3183, 3189, 3202, 3211, 3219, 3529
Zero-point energy: 258.3 kcal/mol
Entropy at 298.15 K (vibrations below 60 cm^-1 counted as 60): 570.6 J/(mol K)
Rotational constants (GHz): 0.600, 0.187, 0.154